Enthalpies of homolysis, computed (isolated molecules, 298.15 K, from a machine-learned potential, ±0.02 eV)

FC(F)c1ccc[nH]1

| bond | radicals formed | enthalpy of homolysis (eV) |
| --- | --- | --- |
| C-H | FC(F)c1cc[c][nH]1 + hydrogen atom ([H]) | 5.204 |
| C-H | FC(F)c1c[c]c[nH]1 + hydrogen atom ([H]) | 5.201 |
| C-H | FC(F)c1[c]cc[nH]1 + hydrogen atom ([H]) | 5.192 |
| C-C | F[CH]F + [c]1ccc[nH]1 | 4.951 |
| C-F | fluorine atom ([F]) + F[CH]c1ccc[nH]1 | 4.664 |
| N-H | FC(F)C1=CC=C[N]1 + hydrogen atom ([H]) | 4.296 |
| C-H | F[C](F)c1ccc[nH]1 + hydrogen atom ([H]) | 4.128 |

Nc1cc(C=O)cc(C(=O)Nc2cc3c(cn2)CCSC3)c1

| bond | radicals formed | enthalpy of homolysis (eV) |
| --- | --- | --- |
| C-H | Nc1[c]c(C=O)cc(C(=O)Nc2cc3c(cn2)CCSC3)c1 + hydrogen atom ([H]) | 4.988 |
| C-H | Nc1cc(C=O)cc(C(=O)Nc2[c]c3c(cn2)CCSC3)c1 + hydrogen atom ([H]) | 4.936 |
| C-H | Nc1cc(C=O)[c]c(C(=O)Nc2cc3c(cn2)CCSC3)c1 + hydrogen atom ([H]) | 4.880 |
| C-H | Nc1[c]c(C(=O)Nc2cc3c(cn2)CCSC3)cc(C=O)c1 + hydrogen atom ([H]) | 4.850 |
| C-N | [NH]C(=O)c1cc(N)cc(C=O)c1 + [c]1cc2c(cn1)CCSC2 | 4.794 |
| C-H | Nc1cc(C=O)cc(C(=O)Nc2cc3c([c]n2)CCSC3)c1 + hydrogen atom ([H]) | 4.666 |
| C-N | amino radical ([NH2]) + O=Cc1c[c]cc(C(=O)Nc2cc3c(cn2)CCSC3)c1 | 4.581 |
| N-H | Nc1cc(C=O)cc(C(=O)[N]c2cc3c(cn2)CCSC3)c1 + hydrogen atom ([H]) | 4.416 |
| C-C | Nc1c[c]cc(C=O)c1 + O=[C]Nc1cc2c(cn1)CCSC2 | 4.407 |
| C-C | Nc1c[c]cc(C(=O)Nc2cc3c(cn2)CCSC3)c1 + formyl radical ([CH]=O) | 4.298 |
| N-H | [NH]c1cc(C=O)cc(C(=O)Nc2cc3c(cn2)CCSC3)c1 + hydrogen atom ([H]) | 4.065 |
| C-H | Nc1cc(C=O)cc(C(=O)Nc2cc3c(cn2)C[CH]SC3)c1 + hydrogen atom ([H]) | 3.973 |
| C-H | Nc1cc([C]=O)cc(C(=O)Nc2cc3c(cn2)CCSC3)c1 + hydrogen atom ([H]) | 3.953 |
| C-N | Nc1cc([C]=O)cc(C=O)c1 + [NH]c1cc2c(cn1)CCSC2 | 3.785 |
| C-H | Nc1cc(C=O)cc(C(=O)Nc2cc3c(cn2)[CH]CSC3)c1 + hydrogen atom ([H]) | 3.737 |
| C-H | Nc1cc(C=O)cc(C(=O)Nc2cc3c(cn2)CCS[CH]3)c1 + hydrogen atom ([H]) | 3.475 |

CPc1ccc(C(F)(F)F)cc1

| bond | radicals formed | enthalpy of homolysis (eV) |
| --- | --- | --- |
| C-F | CPc1ccc([C](F)F)cc1 + fluorine atom ([F]) | 5.141 |
| C-H | CPc1c[c]c(C(F)(F)F)cc1 + hydrogen atom ([H]) | 4.937 |
| C-H | CPc1[c]cc(C(F)(F)F)cc1 + hydrogen atom ([H]) | 4.871 |
| C-C | CPc1cc[c]cc1 + F[C](F)F | 4.782 |
| C-H | [CH2]Pc1ccc(C(F)(F)F)cc1 + hydrogen atom ([H]) | 4.262 |
| C-P | C[PH] + FC(F)(F)c1cc[c]cc1 | 3.654 |
| P-H | C[P]c1ccc(C(F)(F)F)cc1 + hydrogen atom ([H]) | 3.316 |
| C-P | methyl radical ([CH3]) + FC(F)(F)c1ccc([PH])cc1 | 2.984 |

NCC(=O)c1cccc(C(=O)O)c1

| bond | radicals formed | enthalpy of homolysis (eV) |
| --- | --- | --- |
| C-H | NCC(=O)c1cc[c]c(C(=O)O)c1 + hydrogen atom ([H]) | 4.945 |
| C-H | NCC(=O)c1c[c]cc(C(=O)O)c1 + hydrogen atom ([H]) | 4.904 |
| C-H | NCC(=O)c1[c]c(C(=O)O)ccc1 + hydrogen atom ([H]) | 4.892 |
| C-H | NCC(=O)c1[c]ccc(C(=O)O)c1 + hydrogen atom ([H]) | 4.883 |
| O-H | NCC(=O)c1cccc(C([O])=O)c1 + hydrogen atom ([H]) | 4.772 |
| C-O | NCC(=O)c1cccc([C]=O)c1 + hydroxyl radical ([OH]) | 4.768 |
| C-C | NCC(=O)c1c[c]ccc1 + O=[C]O | 4.624 |
| N-H | [NH]CC(=O)c1cccc(C(=O)O)c1 + hydrogen atom ([H]) | 4.353 |
| C-C | NC[C]=O + O=C(O)c1c[c]ccc1 | 4.233 |
| C-N | amino radical ([NH2]) + [CH2]C(=O)c1cccc(C(=O)O)c1 | 3.499 |
| C-C | [CH2]N + O=[C]c1cccc(C(=O)O)c1 | 3.386 |
| C-H | N[CH]C(=O)c1cccc(C(=O)O)c1 + hydrogen atom ([H]) | 3.246 |

Cc1cccc(NC(=O)NC23CCCC(Cl)C2CCN3CCl)c1

| bond | radicals formed | enthalpy of homolysis (eV) |
| --- | --- | --- |
| C-H | Cc1cc[c]c(NC(=O)NC23CCCC(Cl)C2CCN3CCl)c1 + hydrogen atom ([H]) | 4.936 |
| C-H | Cc1[c]ccc(NC(=O)NC23CCCC(Cl)C2CCN3CCl)c1 + hydrogen atom ([H]) | 4.902 |
| C-H | Cc1c[c]cc(NC(=O)NC23CCCC(Cl)C2CCN3CCl)c1 + hydrogen atom ([H]) | 4.877 |
| C-H | Cc1[c]c(NC(=O)NC23CCCC(Cl)C2CCN3CCl)ccc1 + hydrogen atom ([H]) | 4.830 |
| C-N | Cc1c[c]ccc1 + [NH]C(=O)NC12CCCC(Cl)C1CCN2CCl | 4.624 |
| N-H | Cc1cccc(NC(=O)[N]C23CCCC(Cl)C2CCN3CCl)c1 + hydrogen atom ([H]) | 4.557 |
| C-C | methyl radical ([CH3]) + O=C(Nc1c[c]ccc1)NC12CCCC(Cl)C1CCN2CCl | 4.523 |
| C-H | Cc1cccc(NC(=O)NC23CC[CH]C(Cl)C2CCN3CCl)c1 + hydrogen atom ([H]) | 4.387 |
| C-H | Cc1cccc(NC(=O)NC23[CH]CCC(Cl)C2CCN3CCl)c1 + hydrogen atom ([H]) | 4.309 |
| C-H | Cc1cccc(NC(=O)NC23CCCC(Cl)C2[CH]CN3CCl)c1 + hydrogen atom ([H]) | 4.307 |
| C-H | Cc1cccc(NC(=O)NC23C[CH]CC(Cl)C2CCN3CCl)c1 + hydrogen atom ([H]) | 4.305 |
| C-H | Cc1cccc(NC(=O)NC23CCCC(Cl)[C]2CCN3CCl)c1 + hydrogen atom ([H]) | 4.258 |
| C-H | Cc1cccc(NC(=O)NC23CCCC(Cl)C2CCN3[CH]Cl)c1 + hydrogen atom ([H]) | 4.184 |
| C-H | Cc1cccc(NC(=O)NC23CCC[C](Cl)C2CCN3CCl)c1 + hydrogen atom ([H]) | 4.171 |
| C-N | Cc1cccc(N[C]=O)c1 + [NH]C12CCCC(Cl)C1CCN2CCl | 4.157 |
| N-H | Cc1cccc([N]C(=O)NC23CCCC(Cl)C2CCN3CCl)c1 + hydrogen atom ([H]) | 4.154 |
| C-H | Cc1cccc(NC(=O)NC23CCCC(Cl)C2C[CH]N3CCl)c1 + hydrogen atom ([H]) | 4.001 |
| C-H | [CH2]c1cccc(NC(=O)NC23CCCC(Cl)C2CCN3CCl)c1 + hydrogen atom ([H]) | 3.918 |
| C-N | Cc1cccc(NC(=O)NC23CCCC(Cl)C2CC[N]3)c1 + [CH2]Cl | 3.753 |
| C-N | Cc1cccc(NC([NH])=O)c1 + ClCN1CCC2[C]1CCCC2Cl | 3.738 |
| C-Cl | Cc1cccc(NC(=O)NC23CCC[CH]C2CCN3CCl)c1 + chlorine atom ([Cl]) | 3.707 |
| C-N | Cc1cccc([NH])c1 + O=[C]NC12CCCC(Cl)C1CCN2CCl | 3.539 |
| C-Cl | [CH2]N1CCC2C(Cl)CCCC21NC(=O)Nc1cccc(C)c1 + chlorine atom ([Cl]) | 3.528 |

CC(=O)ON1CCOC(N(C)C)C1

| bond | radicals formed | enthalpy of homolysis (eV) |
| --- | --- | --- |
| C-H | [CH2]C(=O)ON1CCOC(N(C)C)C1 + hydrogen atom ([H]) | 4.270 |
| C-H | CC(=O)ON1C[CH]OC(N(C)C)C1 + hydrogen atom ([H]) | 4.211 |
| C-H | CC(=O)ON1[CH]COC(N(C)C)C1 + hydrogen atom ([H]) | 4.187 |
| C-H | [CH2]N(C)C1CN(OC(C)=O)CCO1 + hydrogen atom ([H]) | 4.137 |
| C-H | CC(=O)ON1[CH]C(N(C)C)OCC1 + hydrogen atom ([H]) | 4.125 |
| C-H | CC(=O)ON1CCO[C](N(C)C)C1 + hydrogen atom ([H]) | 4.094 |
| C-C | methyl radical ([CH3]) + CN(C)C1CN(O[C]=O)CCO1 | 3.986 |
| C-N | CC(=O)ON1C[CH]OCC1 + C[N]C | 3.543 |
| C-N | C[N]C1CN(OC(C)=O)CCO1 + methyl radical ([CH3]) | 3.464 |
| C-O | acetyl radical (C[C]=O) + CN(C)C1CN([O])CCO1 | 2.900 |
| N-O | CC([O])=O + CN(C)C1C[N]CCO1 | 2.349 |

FC(F)(F)c1ccc2ccc(Cl)cc2n1

| bond | radicals formed | enthalpy of homolysis (eV) |
| --- | --- | --- |
| C-F | fluorine atom ([F]) + F[C](F)c1ccc2ccc(Cl)cc2n1 | 5.087 |
| C-H | FC(F)(F)c1ccc2ccc(Cl)[c]c2n1 + hydrogen atom ([H]) | 5.078 |
| C-H | FC(F)(F)c1ccc2c[c]c(Cl)cc2n1 + hydrogen atom ([H]) | 4.984 |
| C-H | FC(F)(F)c1[c]cc2ccc(Cl)cc2n1 + hydrogen atom ([H]) | 4.975 |
| C-H | FC(F)(F)c1ccc2[c]cc(Cl)cc2n1 + hydrogen atom ([H]) | 4.913 |
| C-H | FC(F)(F)c1c[c]c2ccc(Cl)cc2n1 + hydrogen atom ([H]) | 4.910 |
| C-C | F[C](F)F + Clc1ccc2cc[c]nc2c1 | 4.445 |
| C-Cl | FC(F)(F)c1ccc2cc[c]cc2n1 + chlorine atom ([Cl]) | 4.182 |

C#Cc1ccnc(Cl)c1

| bond | radicals formed | enthalpy of homolysis (eV) |
| --- | --- | --- |
| C-C | [C]#C + Clc1c[c]ccn1 | 6.009 |
| C-H | [C]#Cc1ccnc(Cl)c1 + hydrogen atom ([H]) | 5.813 |
| C-H | C#Cc1[c]c(Cl)ncc1 + hydrogen atom ([H]) | 5.020 |
| C-H | C#Cc1[c]cnc(Cl)c1 + hydrogen atom ([H]) | 5.010 |
| C-H | C#Cc1c[c]nc(Cl)c1 + hydrogen atom ([H]) | 4.712 |
| C-Cl | C#Cc1c[c]ncc1 + chlorine atom ([Cl]) | 4.023 |